Bond dissociation enthalpy by substituent (computed, isolated molecules, 298.15 K, ±0.5 kcal/mol)

| substituent | molecule | product | bond dissociation enthalpy (kcal/mol) |
| --- | --- | --- | --- |
| vinyl | C=CCC(C)(C)C#N | C=C[CH]C(C)(C)C#N + [H] | 88.5 |
| ethynyl | C#CCC(C)(C)C#N | C#C[CH]C(C)(C)C#N + [H] | 90.9 |
| dimethylamino | CN(C)CC(C)(C)C#N | CN(C)[CH]C(C)(C)C#N + [H] | 92.4 |
| formyl | CC(C)(C#N)CC=O | CC(C)(C#N)[CH]C=O + [H] | 92.6 |
| phenyl | CC(C)(C#N)Cc1ccccc1 | CC(C)(C#N)[CH]c1ccccc1 + [H] | 93.1 |
| methylthio | CSCC(C)(C)C#N | CS[CH]C(C)(C)C#N + [H] | 93.1 |
| acetyl | CC(=O)CC(C)(C)C#N | CC(=O)[CH]C(C)(C)C#N + [H] | 93.7 |
| amino | CC(C)(C#N)CN | CC(C)(C#N)[CH]N + [H] | 93.9 |
| mercapto | CC(C)(C#N)CS | CC(C)(C#N)[CH]S + [H] | 94.7 |
| cyano | CC(C)(C#N)CC#N | CC(C)(C#N)[CH]C#N + [H] | 95.1 |
| acetamido | CC(=O)NCC(C)(C)C#N | CC(=O)N[CH]C(C)(C)C#N + [H] | 95.3 |
| methoxy | COCC(C)(C)C#N | CO[CH]C(C)(C)C#N + [H] | 95.8 |
| methoxycarbonyl | COC(=O)CC(C)(C)C#N | COC(=O)[CH]C(C)(C)C#N + [H] | 95.9 |
| carboxy | CC(C)(C#N)CC(=O)O | CC(C)(C#N)[CH]C(=O)O + [H] | 96.0 |
| carbamoyl | CC(C)(C#N)CC(N)=O | CC(C)(C#N)[CH]C(N)=O + [H] | 97.2 |
| hydroxy | CC(C)(C#N)CO | CC(C)(C#N)[CH]O + [H] | 97.2 |
| cyclopropyl | CC(C)(C#N)CC1CC1 | CC(C)(C#N)[CH]C1CC1 + [H] | 98.1 |
| tert-butyl | CC(C)(C)CC(C)(C)C#N | CC(C)(C)[CH]C(C)(C)C#N + [H] | 98.8 |
| chloro | CC(C)(C#N)CCl | CC(C)(C#N)[CH]Cl + [H] | 98.9 |
| acetoxy | CC(=O)OCC(C)(C)C#N | CC(=O)O[CH]C(C)(C)C#N + [H] | 98.9 |
| isopropyl | CC(C)CC(C)(C)C#N | CC(C)[CH]C(C)(C)C#N + [H] | 99.2 |
| nitro | CC(C)(C#N)C[N+](=O)[O-] | CC(C)(C#N)[CH][N+](=O)[O-] + [H] | 99.3 |
| benzyl | CC(C)(C#N)CCc1ccccc1 | CC(C)(C#N)[CH]Cc1ccccc1 + [H] | 99.7 |
| methyl | CCC(C)(C)C#N | C[CH]C(C)(C)C#N + [H] | 99.9 |
| bromo | CC(C)(C#N)CBr | CC(C)(C#N)[CH]Br + [H] | 100.1 |
| ethyl | CCCC(C)(C)C#N | CC[CH]C(C)(C)C#N + [H] | 100.1 |
| aminomethyl | CC(C)(C#N)CCN | CC(C)(C#N)[CH]CN + [H] | 100.2 |
| hydroxymethyl | CC(C)(C#N)CCO | CC(C)(C#N)[CH]CO + [H] | 100.5 |
| fluoro | CC(C)(C#N)CF | CC(C)(C#N)[CH]F + [H] | 101.3 |
| methylsulfonyl | CC(C)(C#N)CS(C)(=O)=O | CC(C)(C#N)[CH]S(C)(=O)=O + [H] | 101.9 |
| trifluoromethyl | CC(C)(C#N)CC(F)(F)F | CC(C)(C#N)[CH]C(F)(F)F + [H] | 102.5 |
| H | CC(C)(C)C#N | [CH2]C(C)(C)C#N + [H] | 103.6 |